A distorted molecule: computed positions (Å) and forces (kcal/mol/Å, ±0.2); atoms in the order of the SMILES, hydrogens last

**C=Cc1cccc(/C=C/C#N)c1**

Energy above the relaxed shape: 35.2 kcal/mol

atom x y z Fx Fy Fz
C1 3.261 1.399 -1.373 31.5 10.5 -13.9
C2 2.325 0.463 -1.159 -22.4 77.9 32.1
C3 1.071 0.772 -0.346 55.6 -70.9 -29.3
C4 0.898 1.897 0.386 -65.4 -6.1 20.7
C5 -0.306 1.999 1.131 23.9 -7.4 -0.2
C6 -1.214 0.969 1.222 4.3 -25.7 -34.1
C7 -0.969 -0.232 0.475 -28.7 -1.9 39.8
C8 -2.023 -1.313 0.627 164.2 -36.9 -120.9
C9 -1.931 -2.506 -0.038 -92.4 51.5 94.9
C10 -2.898 -3.518 0.162 -99.0 -60.4 3.0
N11 -3.837 -4.268 0.252 81.6 57.5 -4.7
C12 0.239 -0.349 -0.195 -28.8 -15.2 -34.1
H13 3.188 2.474 -1.015 1.0 -37.7 -9.8
H14 4.204 1.130 -1.948 -31.6 11.2 17.9
H15 2.400 -0.489 -1.562 4.9 -38.1 -13.6
H16 1.579 2.679 0.365 24.3 29.8 0.0
H17 -0.471 2.842 1.740 -3.2 24.2 9.7
H18 -2.153 1.071 1.747 2.5 2.0 4.3
H19 -2.787 -1.059 1.126 -129.7 34.9 88.2
H20 -1.171 -2.770 -0.576 102.4 -27.2 -71.1
H21 0.388 -1.275 -0.828 4.9 28.1 21.0